Isomers, calculated (gas phase, 298.15 K, machine-learned potential, ±0.2 kcal/mol)

C7H9F

| isomer | enthalpy above the lowest of these (kcal/mol) |
| --- | --- |
| C=CC/C=C\C=C/F | 1.2 |
| C=CC/C=C/C=C\F | 0.0 |
| C=CC/C=C/C=C/F | 0.5 |
| C=CC/C=C\C=C\F | 1.6 |

C7H11NO3

| isomer | enthalpy above the lowest of these (kcal/mol) |
| --- | --- |
| CC(=O)C[C@@H]1CC[C@@H]1[N+](=O)[O-] | 0.0 |
| CC(=O)C[C@@H]1CC[C@H]1[N+](=O)[O-] | 0.0 |